Reaction energies, computed (gas phase, 298.15 K, ±0.019 to 0.04 eV):

reaction	ΔH (eV)	Gibbs energy of reaction (eV)
NCCC=CC(=O)CC1CC1 + methane, C = CCC=CC(=O)CC1CC1 + methylamine, CN	0.221	0.126
NCCC=CC(=O)CC1CC1 + 1,3-butadiene, C=CC=C = NCCC1CC=CCC1C(=O)CC1CC1	-1.588	-0.897
O=C(COC(F)(F)F)OO + hydrogen, [H][H] = O=C(O)COC(F)(F)F + water, O	-3.476	-3.592
O=C(COC(F)(F)F)OO + dimethyl sulfide, CSC = O=C(O)COC(F)(F)F + dimethyl sulfoxide, CS(C)=O	-2.154	-2.157
CC=CC=N + water, O = CCC(O)C=N	-0.351	0.148
CC=CC=N + 1,3-butadiene, C=CC=C = CC1CC=CCC1C=N	-1.534	-0.901
CN(C)c1cccc2ccc(C#N)cc12 + chlorine, ClCl = CN(CCl)c1cccc2ccc(C#N)cc12 + hydrogen chloride, Cl	-1.429	-1.405
CN(C)c1cccc2ccc(C#N)cc12 + chlorine, ClCl = CN(C)c1cccc2ccc(C#N)c(Cl)c12 + hydrogen chloride, Cl	-0.887	-0.851